Electron affinities of radicals, calculated (isolated molecules, 298.15 K, machine-learned potential, ±3 kJ/mol):

| radical | anion | electron affinity (kJ/mol) |
| --- | --- | --- |
| [O]N=CN(c1cccc(C=O)c1)c1cncc([N+](=O)[O-])n1 | O=Cc1cccc(N(C=N[O-])c2cncc([N+](=O)[O-])n2)c1 | 274 |
| CSCN(C)c1cc(C=N[O])ccc1C(F)(F)F | CSCN(C)c1cc(C=N[O-])ccc1C(F)(F)F | 225 |
| CC([O])CCN | CC([O-])CCN | 213 |